# Computed conformers (gas phase, atoms numbered as in the SMILES, hydrogens last, from a machine-learned potential, ±0.1 kcal/mol)

## O=C(N[C@@H]1CCCNCC1)N[C@@H]1CC[C@H]2S[C@@H]2C1

{"conformer": "1", "shape": "O1-C2-N3-C4 163°; C2-N3-C4-C5 -65°; O1-C2-N11-C12 12°; C2-N11-C12-C13 -151°; N11 on C12 equatorial; S16 on C15 equatorial; S16 on C17 equatorial", "energy_above_the_lowest_kcal_per_mol": 0.00}
{"conformer": "2", "shape": "O1-C2-N3-C4 -10°; C2-N3-C4-C5 -77°; O1-C2-N11-C12 12°; C2-N11-C12-C13 -156°; N11 on C12 equatorial; S16 on C15 equatorial; S16 on C17 equatorial", "energy_above_the_lowest_kcal_per_mol": 0.21}
{"conformer": "3", "shape": "O1-C2-N3-C4 11°; C2-N3-C4-C5 -159°; O1-C2-N11-C12 12°; C2-N11-C12-C13 -157°; N11 on C12 equatorial; S16 on C15 equatorial; S16 on C17 equatorial", "energy_above_the_lowest_kcal_per_mol": 0.50}
{"conformer": "4", "shape": "O1-C2-N3-C4 -9°; C2-N3-C4-C5 -155°; O1-C2-N11-C12 -13°; C2-N11-C12-C13 74°; N11 on C12 equatorial; S16 on C15 equatorial; S16 on C17 equatorial", "energy_above_the_lowest_kcal_per_mol": 1.88}
{"conformer": "5", "shape": "O1-C2-N3-C4 -13°; C2-N3-C4-C5 -78°; O1-C2-N11-C12 11°; C2-N11-C12-C13 -152°; N11 on C12 equatorial; S16 on C15 equatorial; S16 on C17 equatorial", "energy_above_the_lowest_kcal_per_mol": 2.08}

## O[C@@H]([C@@H]1CC[C@H](COc2nn[nH]n2)C1)[C@H]1NCCCO1

{"conformer": "1", "shape": "H21-O1-C2-C3 -175°; O1-C2-C3-C4 -64°; C5-C6-C7-O8 64°; C6-C7-O8-C9 79°; C7-O8-C9-N10 4°", "energy_above_the_lowest_kcal_per_mol": 0.00}
{"conformer": "2", "shape": "H21-O1-C2-C3 179°; O1-C2-C3-C4 -63°; C5-C6-C7-O8 61°; C6-C7-O8-C9 80°; C7-O8-C9-N10 -177°", "energy_above_the_lowest_kcal_per_mol": 0.37}
{"conformer": "3", "shape": "H21-O1-C2-C3 -175°; O1-C2-C3-C4 -64°; C5-C6-C7-O8 64°; C6-C7-O8-C9 79°; C7-O8-C9-N10 -178°", "energy_above_the_lowest_kcal_per_mol": 0.44}
{"conformer": "4", "shape": "H21-O1-C2-C3 -89°; O1-C2-C3-C4 -157°; C5-C6-C7-O8 -59°; C6-C7-O8-C9 -177°; C7-O8-C9-N10 178°; C2 on C15 equatorial; hydrogen bond O1-H···O20 2.07 Å", "energy_above_the_lowest_kcal_per_mol": 0.78}
{"conformer": "5", "shape": "H21-O1-C2-C3 178°; O1-C2-C3-C4 49°; C5-C6-C7-O8 -56°; C6-C7-O8-C9 179°; C7-O8-C9-N10 2°", "energy_above_the_lowest_kcal_per_mol": 2.05}